Bonds broken and formed, calculated (gas phase, 298.15 K, bond dissociation enthalpies in kJ/mol, machine-learned potential, ±2 kJ/mol)

CC(C)CNC(=O)CC1CC1 + hydrogen ([H][H]) → propane (CCC) + CNC(=O)CC1CC1
Broken: C-C in CC(C)CNC(=O)CC1CC1 344, H-H in hydrogen ([H][H]) 435
Formed: C-H in propane (CCC) 412, C-H in CNC(=O)CC1CC1 391
ΔH = 779 - 803 = -24 kJ/mol